# Bond dissociation enthalpy by substituent (calculated, isolated molecules, 298.15 K, ±2 kJ/mol)

| substituent | molecule | product | bond dissociation enthalpy (kJ/mol) |
| --- | --- | --- | --- |
| bromo | O=C(CBr)OO | O=[C]CBr + [O]O | 329.8 |
| chloro | O=C(CCl)OO | O=[C]CCl + [O]O | 330.5 |
| nitro | O=C(C[N+](=O)[O-])OO | O=[C]C[N+](=O)[O-] + [O]O | 333.3 |
| methoxy | COCC(=O)OO | COC[C]=O + [O]O | 336.3 |
| dihydroxyboryl | O=C(CB(O)O)OO | O=[C]CB(O)O + [O]O | 337.8 |
| cyano | N#CCC(=O)OO | N#CC[C]=O + [O]O | 338.4 |
| acetoxy | CC(=O)OCC(=O)OO | CC(=O)OC[C]=O + [O]O | 338.8 |
| ethynyl | C#CCC(=O)OO | C#CC[C]=O + [O]O | 340.0 |
| amino | NCC(=O)OO | NC[C]=O + [O]O | 340.4 |
| 4-pyridyl | O=C(Cc1ccncc1)OO | O=[C]Cc1ccncc1 + [O]O | 343.6 |
| silyl | O=C(C[SiH3])OO | O=[C]C[SiH3] + [O]O | 343.9 |
| 4-(trifluoromethyl)phenyl | O=C(Cc1ccc(C(F)(F)F)cc1)OO | O=[C]Cc1ccc(C(F)(F)F)cc1 + [O]O | 344.0 |
| oxiranyl | O=C(CC1CO1)OO | O=[C]CC1CO1 + [O]O | 344.8 |
| methylsulfinyl | CS(=O)CC(=O)OO | CS(=O)C[C]=O + [O]O | 345.1 |
| methyl | CCC(=O)OO | CC[C]=O + [O]O | 345.2 |
| carbamoyl | NC(=O)CC(=O)OO | NC(=O)C[C]=O + [O]O | 345.6 |
| hydroxymethyl | O=C(CCO)OO | O=[C]CCO + [O]O | 346.8 |
| ethyl | CCCC(=O)OO | CCC[C]=O + [O]O | 346.8 |
| carboxymethyl | O=C(O)CCC(=O)OO | O=[C]CCC(=O)O + [O]O | 347.5 |
| 2-oxopropyl | CC(=O)CCC(=O)OO | CC(=O)CC[C]=O + [O]O | 347.7 |

| substituent | molecule | product | bond dissociation enthalpy (kJ/mol) |
| --- | --- | --- | --- |
| carbamoyl | CS(=O)(=O)c1ccc(C(N)=O)s1 | CS(=O)(=O)c1c[c]c(C(N)=O)s1 + [H] | 480.5 |
| phenyl | CS(=O)(=O)c1ccc(-c2ccccc2)s1 | CS(=O)(=O)c1c[c]c(-c2ccccc2)s1 + [H] | 483.4 |
| acetyl | CC(=O)c1ccc(S(C)(=O)=O)s1 | CC(=O)c1[c]cc(S(C)(=O)=O)s1 + [H] | 483.6 |
| cyclopropyl | CS(=O)(=O)c1ccc(C2CC2)s1 | CS(=O)(=O)c1c[c]c(C2CC2)s1 + [H] | 483.6 |
| isopropyl | CC(C)c1ccc(S(C)(=O)=O)s1 | CC(C)c1[c]cc(S(C)(=O)=O)s1 + [H] | 484.0 |
| ethyl | CCc1ccc(S(C)(=O)=O)s1 | CCc1[c]cc(S(C)(=O)=O)s1 + [H] | 484.2 |
| hydroxymethyl | CS(=O)(=O)c1ccc(CO)s1 | CS(=O)(=O)c1c[c]c(CO)s1 + [H] | 484.5 |
| dimethylamino | CN(C)c1ccc(S(C)(=O)=O)s1 | CN(C)c1[c]cc(S(C)(=O)=O)s1 + [H] | 484.9 |
| vinyl | C=Cc1ccc(S(C)(=O)=O)s1 | C=Cc1[c]cc(S(C)(=O)=O)s1 + [H] | 485.5 |
| methylthio | CSc1ccc(S(C)(=O)=O)s1 | CSc1[c]cc(S(C)(=O)=O)s1 + [H] | 487.2 |
| methoxy | COc1ccc(S(C)(=O)=O)s1 | COc1[c]cc(S(C)(=O)=O)s1 + [H] | 487.4 |
| hydroxy | CS(=O)(=O)c1ccc(O)s1 | CS(=O)(=O)c1c[c]c(O)s1 + [H] | 488.5 |
| ethynyl | C#Cc1ccc(S(C)(=O)=O)s1 | C#Cc1[c]cc(S(C)(=O)=O)s1 + [H] | 489.3 |
| carboxy | CS(=O)(=O)c1ccc(C(=O)O)s1 | CS(=O)(=O)c1c[c]c(C(=O)O)s1 + [H] | 490.4 |
| bromo | CS(=O)(=O)c1ccc(Br)s1 | CS(=O)(=O)c1c[c]c(Br)s1 + [H] | 490.6 |
| trifluoromethyl | CS(=O)(=O)c1ccc(C(F)(F)F)s1 | CS(=O)(=O)c1c[c]c(C(F)(F)F)s1 + [H] | 491.0 |
| cyano | CS(=O)(=O)c1ccc(C#N)s1 | CS(=O)(=O)c1c[c]c(C#N)s1 + [H] | 491.5 |
| chloro | CS(=O)(=O)c1ccc(Cl)s1 | CS(=O)(=O)c1c[c]c(Cl)s1 + [H] | 491.7 |
| methylsulfonyl | CS(=O)(=O)c1ccc(S(C)(=O)=O)s1 | CS(=O)(=O)c1[c]cc(S(C)(=O)=O)s1 + [H] | 491.9 |
| fluoro | CS(=O)(=O)c1ccc(F)s1 | CS(=O)(=O)c1c[c]c(F)s1 + [H] | 494.5 |